# Calculated enthalpies of isomers of C7H10F3NO3 (gas phase, 298.15 K, from a machine-learned potential, ±1 kJ/mol)

| isomer | relative enthalpy (kJ/mol) |
| --- | --- |
| CN(/C=C\OC(F)(F)F)CCC(=O)O | 3 |
| CN(/C=C/OC(F)(F)F)CCC(=O)O | 0 |